Computed reaction energies (gas phase, 298.15 K, machine-learned potential, ±0.03 eV)

reaction                                                                        type                                reaction enthalpy (eV)  Gibbs energy of reaction (eV)  log10 K
NCNC(=O)C(N)CO → C=C(N)C(=O)NCN + water (O)                                     loss of water                       0.244                   -0.252                         4.3
NCNC(=O)C(N)CO + chlorine (ClCl) → NCNC(=O)C(N)C(O)Cl + hydrogen chloride (Cl)  chlorination of a saturated carbon  -1.511                  -1.467                         24.8